Computed electron affinities of radicals (isolated molecules, 298.15 K, ±0.6 kcal/mol)

| radical | anion | electron affinity (kcal/mol) |
| --- | --- | --- |
| C[N]c1cc[nH]n1 | C[N-]c1cc[nH]n1 | 28.4 |
| N[CH]C(=O)Nc1cccc(N)c1 | N[CH-]C(=O)Nc1cccc(N)c1 | 32.5 |
| CN(C)[C]1CC(S(C)(=O)=O)OC1=O | CN(C)[C-]1CC(S(C)(=O)=O)OC1=O | 41.0 |
| [NH]c1cccc(NC(=O)CN)c1 | [NH-]c1cccc(NC(=O)CN)c1 | 43.7 |
| Cc1ccc(C(=O)CC(=O)[C]2CCC2)cc1 | Cc1ccc(C(=O)CC(=O)[C-]2CCC2)cc1 | 45.0 |
| C=C([O])CCF | C=C([O-])CCF | 48.6 |
| CNC1=N[N]C=C1 | CNc1cc[n-]n1 | 49.1 |
| O=C([CH]C1CO1)ON=CC1CCC1 | O=C([CH-]C1CO1)ON=CC1CCC1 | 49.5 |
| CN(C)C1C[C](S(C)(=O)=O)OC1=O | CN(C)C1C[C-](S(C)(=O)=O)OC1=O | 51.9 |
| [CH2]C(=O)OCN=C(CC(N)=O)OC | [CH2-]C(=O)OCN=C(CC(N)=O)OC | 56.9 |
| COC([CH]C(N)=O)=NCOC(C)=O | COC([CH-]C(N)=O)=NCOC(C)=O | 63.3 |
| [CH2]S(=O)(=O)C1CC(N(C)C)C(=O)O1 | [CH2-]S(=O)(=O)C1CC(N(C)C)C(=O)O1 | 63.4 |
| NCC(=O)[N]c1cccc(N)c1 | NCC(=O)[N-]c1cccc(N)c1 | 63.5 |
| [O]CCc1ncns1 | [O-]CCc1ncns1 | 65.9 |
| CCc1cccc(C(=O)[CH]C(N)=O)c1 | CCc1cccc(C(=O)[CH-]C(N)=O)c1 | 68.0 |
| Cc1ccc(C(=O)[CH]C(=O)C2CCC2)cc1 | Cc1ccc(C(=O)[CH-]C(=O)C2CCC2)cc1 | 68.7 |
| COC(CC([NH])=O)=NCOC(C)=O | COC(CC([NH-])=O)=NCOC(C)=O | 74.3 |
| CCc1cccc(C(=O)CC([NH])=O)c1 | CCc1cccc(C(=O)CC([NH-])=O)c1 | 74.9 |
| O=C(O)[CH]C(=O)c1ccccc1 | O=C(O)[CH-]C(=O)c1ccccc1 | 78.1 |
| [O]C(=O)CC(=O)c1ccccc1 | O=C([O-])CC(=O)c1ccccc1 | 89.4 |